# Enthalpies of isomers, computed (gas phase, 298.15 K)

## C4H10O2Si (±0.007 eV)

isomer: enthalpy above the lowest of these (eV)
- O[C@@H](C[SiH3])[C@@H]1CO1: 0.022
- O[C@@H](C[SiH3])[C@H]1CO1: 0.000

## C11H10N4O5S (±0.013 eV)

- C[C@@H]1CS[C@@H]([N+](=O)[O-])Cc2cc([N+](=O)[O-])c(OC#N)nc21: 0.052
- C[C@@H]1CS[C@H]([N+](=O)[O-])Cc2cc([N+](=O)[O-])c(OC#N)nc21: 0.000

## C8H12N2O2Si (±0.02 eV)

- C[Si](C)(C)c1ccncc1[N+](=O)[O-]: 3.661
- C[Si](C)(C)Oc1cnc(C=O)cn1: 0.000

## C10H13NS (±0.01 eV)

- CS[C@@H]1N[C@@H]1c1ccc(C)cc1: 0.077
- CS[C@@H]1N[C@H]1c1ccc(C)cc1: 0.000